Enthalpies of isomers, calculated (isolated molecules, 298.15 K, ±0.3 kcal/mol):

C15H13NO3:

| isomer | enthalpy above the lowest of these (kcal/mol) |
| --- | --- |
| O=Cc1cccc(/C=N/O)c1OCc1ccccc1 | 0.0 |
| O=Cc1cccc(/C=N\O)c1OCc1ccccc1 | 1.9 |

C13H17N7O4:

| isomer | enthalpy above the lowest of these (kcal/mol) |
| --- | --- |
| O=C(NCC(=O)[C@@H]1CCC[C@@H](CNc2cnon2)C1)c1nnon1 | 1.2 |
| O=C(NCC(=O)[C@@H]1CCC[C@H](CNc2cnon2)C1)c1nnon1 | 0.0 |

C8H15NO:

| isomer | enthalpy above the lowest of these (kcal/mol) |
| --- | --- |
| CCC/C(CC(C)=O)=N\C | 0.0 |
| CCC/C(CC(C)=O)=N/C | 0.8 |